Enthalpies of homolysis (computed, isolated molecules, 298.15 K, some bonds left out, machine-learned potential, ±2 kJ/mol)

**C=CCNCOC**

bond: radicals formed, enthalpy of homolysis (kJ/mol)
- C-C: [CH]=C + [CH2]NCOC, 394.9
- C-N: [CH2]C=C + COC[NH], 291.7
- C-N: C=CC[NH] + [CH2]OC, 354.2
- C-O: [CH2]NCC=C + C[O], 346.6
- C-O: C=CCNC[O] + [CH3], 347.7
- C-H: [CH]=CCNCOC + [H], 466.9
- C-H: C=[C]CNCOC + [H], 456.6
- C-H: C=C[CH]NCOC + [H], 325.7
- N-H: C=CC[N]COC + [H], 406.3
- C-H: C=CCN[CH]OC + [H], 395.2
- C-H: [CH2]OCNCC=C + [H], 401.0

**O=C(O)c1cccc(NCc2ccccc2)c1**

- C-O: O=[C]c1cccc(NCc2ccccc2)c1 + [OH], 457.8
- C-C: O=[C]O + [c]1cccc(NCc2ccccc2)c1, 448.2
- C-N: O=C(O)c1c[c]ccc1 + [NH]Cc1ccccc1, 426.9
- C-N: [NH]c1cccc(C(=O)O)c1 + [CH2]c1ccccc1, 260.9
- C-C: [CH2]Nc1cccc(C(=O)O)c1 + [c]1ccccc1, 393.6
- O-H: [O]C(=O)c1cccc(NCc2ccccc2)c1 + [H], 456.2
- C-H: O=C(O)c1[c]ccc(NCc2ccccc2)c1 + [H], 480.4
- C-H: O=C(O)c1c[c]cc(NCc2ccccc2)c1 + [H], 471.6
- C-H: O=C(O)c1cc[c]c(NCc2ccccc2)c1 + [H], 472.8
- N-H: O=C(O)c1cccc([N]Cc2ccccc2)c1 + [H], 378.8
- C-H: O=C(O)c1cccc(N[CH]c2ccccc2)c1 + [H], 351.6
- C-H: O=C(O)c1cccc(NCc2[c]cccc2)c1 + [H], 471.5
- C-H: O=C(O)c1cccc(NCc2c[c]ccc2)c1 + [H], 470.6
- C-H: O=C(O)c1cccc(NCc2cc[c]cc2)c1 + [H], 472.5
- C-H: O=C(O)c1[c]c(NCc2ccccc2)ccc1 + [H], 475.6

**Fc1ccc(-c2cnco2)cc1**

- C-F: [F] + [c]1ccc(-c2cnco2)cc1, 529.8
- C-C: Fc1cc[c]cc1 + [c]1cnco1, 540.9
- C-H: Fc1[c]cc(-c2cnco2)cc1 + [H], 483.1
- C-H: Fc1c[c]c(-c2cnco2)cc1 + [H], 474.1
- C-H: Fc1ccc(-c2[c]nco2)cc1 + [H], 496.8
- C-H: Fc1ccc(-c2cn[c]o2)cc1 + [H], 498.4

**CCCC=NCOC**

- C-C: [CH3] + [CH2]CC=NCOC, 372.9
- C-C: [CH2]C + [CH2]C=NCOC, 324.2
- C-C: [CH2]CC + [CH]=NCOC, 378.0
- C-N: CCCC=[N] + [CH2]OC, 308.0
- C-O: [CH2]N=CCCC + C[O], 318.8
- C-O: CCCC=NC[O] + [CH3], 343.6
- C-H: [CH2]CCC=NCOC + [H], 424.0
- C-H: C[CH]CC=NCOC + [H], 414.3
- C-H: CC[CH]C=NCOC + [H], 367.0
- C-H: CCC[C]=NCOC + [H], 404.0
- C-H: CCCC=N[CH]OC + [H], 334.4
- C-H: [CH2]OCN=CCCC + [H], 404.9

**C=CC1CCC(Cc2ccccc2)C1**

- C-C: [CH]=C + [CH]1CCC(Cc2ccccc2)C1, 407.1
- C-C: C=CC1C[CH]CC1 + [CH2]c1ccccc1, 311.3
- C-C: [CH2]C1CCC(C=C)C1 + [c]1ccccc1, 431.3
- C-H: [CH]=CC1CCC(Cc2ccccc2)C1 + [H], 465.4
- C-H: C=[C]C1CCC(Cc2ccccc2)C1 + [H], 451.7
- C-H: C=C[C]1CCC(Cc2ccccc2)C1 + [H], 339.2
- C-H: C=CC1[CH]CC(Cc2ccccc2)C1 + [H], 403.9
- C-H: C=CC1C[CH]C(Cc2ccccc2)C1 + [H], 403.7
- C-H: C=CC1CC[C](Cc2ccccc2)C1 + [H], 398.4
- C-H: C=CC1CCC([CH]c2ccccc2)C1 + [H], 369.4
- C-H: C=CC1CCC(Cc2[c]cccc2)C1 + [H], 470.1
- C-H: C=CC1CCC(Cc2c[c]ccc2)C1 + [H], 470.2
- C-H: C=CC1CCC(Cc2cc[c]cc2)C1 + [H], 472.2
- C-H: C=CC1[CH]C(Cc2ccccc2)CC1 + [H], 405.4

**N#CC1CCCC([N+](=O)[O-])N1**

- C-C: [C]#N + O=[N+]([O-])C1CCC[CH]N1, 467.7
- C-H: N#C[C]1CCCC([N+](=O)[O-])N1 + [H], 353.4
- C-H: N#CC1[CH]CCC([N+](=O)[O-])N1 + [H], 425.8
- C-H: N#CC1C[CH]CC([N+](=O)[O-])N1 + [H], 418.1
- C-H: N#CC1CC[CH]C([N+](=O)[O-])N1 + [H], 420.6
- N-H: N#CC1CCCC([N+](=O)[O-])[N]1 + [H], 426.4
- C-N: N#CC1CCC[CH]N1 + O=[N+][O-], 242.8